**Bond lengths and angles, computed (isolated molecules, atoms numbered as in the SMILES, hydrogens last)**

N=C(Cc1ccccc1)OCOc1ccccc1:

{"bond": "N1=C2", "length_angstrom": 1.270}
{"bond": "C2-C3", "length_angstrom": 1.506}
{"bond": "C3-C4", "length_angstrom": 1.510}
{"bond": "C4:C5", "length_angstrom": 1.395}
{"bond": "C5:C6", "length_angstrom": 1.390}
{"bond": "C6:C7", "length_angstrom": 1.391}
{"bond": "C7:C8", "length_angstrom": 1.390}
{"bond": "C8:C9", "length_angstrom": 1.391}
{"bond": "C2-O10", "length_angstrom": 1.344}
{"bond": "O10-C11", "length_angstrom": 1.427}
{"bond": "C11-O12", "length_angstrom": 1.383}
{"bond": "O12-C13", "length_angstrom": 1.374}
{"bond": "C13:C14", "length_angstrom": 1.393}
{"bond": "C14:C15", "length_angstrom": 1.386}
{"bond": "C15:C16", "length_angstrom": 1.393}
{"bond": "C16:C17", "length_angstrom": 1.387}
{"bond": "C17:C18", "length_angstrom": 1.394}
{"bond": "C9:C4", "length_angstrom": 1.392}
{"bond": "C18:C13", "length_angstrom": 1.391}

{"angle": "N1-C2-C3", "value_degrees": 128.8}
{"angle": "N1-C2-O10", "value_degrees": 120.9}
{"angle": "C3-C2-O10", "value_degrees": 110.2}
{"angle": "C2-C3-C4", "value_degrees": 110.1}
{"angle": "C3-C4-C5", "value_degrees": 120.0}
{"angle": "C3-C4-C9", "value_degrees": 120.9}
{"angle": "C5-C4-C9", "value_degrees": 119.0}
{"angle": "C4-C5-C6", "value_degrees": 120.6}
{"angle": "C5-C6-C7", "value_degrees": 120.0}
{"angle": "C6-C7-C8", "value_degrees": 119.7}
{"angle": "C7-C8-C9", "value_degrees": 120.1}
{"angle": "C8-C9-C4", "value_degrees": 120.5}
{"angle": "C2-O10-C11", "value_degrees": 115.7}
{"angle": "O10-C11-O12", "value_degrees": 107.6}

N=C(Cc1ccccc1)OC[SiH3]:

{"bond": "N1=C2", "length_angstrom": 1.266}
{"bond": "C2-C3", "length_angstrom": 1.511}
{"bond": "C3-C4", "length_angstrom": 1.500}
{"bond": "C4:C5", "length_angstrom": 1.394}
{"bond": "C5:C6", "length_angstrom": 1.390}
{"bond": "C6:C7", "length_angstrom": 1.391}
{"bond": "C7:C8", "length_angstrom": 1.390}
{"bond": "C8:C9", "length_angstrom": 1.390}
{"bond": "C2-O10", "length_angstrom": 1.350}
{"bond": "O10-C11", "length_angstrom": 1.437}
{"bond": "C11-Si12", "length_angstrom": 1.878}
{"bond": "C9:C4", "length_angstrom": 1.394}

{"angle": "N1-C2-C3", "value_degrees": 129.1}
{"angle": "N1-C2-O10", "value_degrees": 121.4}
{"angle": "C3-C2-O10", "value_degrees": 109.5}
{"angle": "C2-C3-C4", "value_degrees": 113.4}
{"angle": "C3-C4-C5", "value_degrees": 120.6}
{"angle": "C3-C4-C9", "value_degrees": 120.6}
{"angle": "C5-C4-C9", "value_degrees": 118.8}
{"angle": "C4-C5-C6", "value_degrees": 120.7}
{"angle": "C5-C6-C7", "value_degrees": 120.0}
{"angle": "C6-C7-C8", "value_degrees": 119.7}
{"angle": "C7-C8-C9", "value_degrees": 120.1}
{"angle": "C8-C9-C4", "value_degrees": 120.7}
{"angle": "C2-O10-C11", "value_degrees": 115.6}
{"angle": "O10-C11-Si12", "value_degrees": 107.4}

N=C(Cc1ccccc1)OCc1cccs1:

{"bond": "N1=C2", "length_angstrom": 1.267}
{"bond": "C2-C3", "length_angstrom": 1.511}
{"bond": "C3-C4", "length_angstrom": 1.501}
{"bond": "C4:C5", "length_angstrom": 1.394}
{"bond": "C5:C6", "length_angstrom": 1.391}
{"bond": "C6:C7", "length_angstrom": 1.390}
{"bond": "C7:C8", "length_angstrom": 1.391}
{"bond": "C8:C9", "length_angstrom": 1.390}
{"bond": "C2-O10", "length_angstrom": 1.348}
{"bond": "O10-C11", "length_angstrom": 1.436}
{"bond": "C11-C12", "length_angstrom": 1.486}
{"bond": "C12:C13", "length_angstrom": 1.367}
{"bond": "C13:C14", "length_angstrom": 1.422}
{"bond": "C14:C15", "length_angstrom": 1.365}
{"bond": "C15:S16", "length_angstrom": 1.711}
{"bond": "C9:C4", "length_angstrom": 1.395}
{"bond": "S16:C12", "length_angstrom": 1.719}

{"angle": "N1-C2-C3", "value_degrees": 129.2}
{"angle": "N1-C2-O10", "value_degrees": 121.4}
{"angle": "C3-C2-O10", "value_degrees": 109.4}
{"angle": "C2-C3-C4", "value_degrees": 113.7}
{"angle": "C3-C4-C5", "value_degrees": 120.7}
{"angle": "C3-C4-C9", "value_degrees": 120.5}
{"angle": "C5-C4-C9", "value_degrees": 118.8}
{"angle": "C4-C5-C6", "value_degrees": 120.7}
{"angle": "C5-C6-C7", "value_degrees": 120.0}
{"angle": "C6-C7-C8", "value_degrees": 119.7}
{"angle": "C7-C8-C9", "value_degrees": 120.1}
{"angle": "C8-C9-C4", "value_degrees": 120.7}
{"angle": "C2-O10-C11", "value_degrees": 115.2}
{"angle": "O10-C11-C12", "value_degrees": 108.0}

N=C(Cc1ccco1)OCC(F)F:

{"bond": "N1=C2", "length_angstrom": 1.265}
{"bond": "C2-C3", "length_angstrom": 1.511}
{"bond": "C3-C4", "length_angstrom": 1.481}
{"bond": "C4:C5", "length_angstrom": 1.357}
{"bond": "C5:C6", "length_angstrom": 1.433}
{"bond": "C6:C7", "length_angstrom": 1.354}
{"bond": "C7:O8", "length_angstrom": 1.360}
{"bond": "C2-O9", "length_angstrom": 1.351}
{"bond": "O9-C10", "length_angstrom": 1.421}
{"bond": "C10-C11", "length_angstrom": 1.509}
{"bond": "C11-F12", "length_angstrom": 1.357}
{"bond": "C11-F13", "length_angstrom": 1.359}
{"bond": "O8:C4", "length_angstrom": 1.364}

{"angle": "N1-C2-C3", "value_degrees": 129.0}
{"angle": "N1-C2-O9", "value_degrees": 121.6}
{"angle": "C3-C2-O9", "value_degrees": 109.3}
{"angle": "C2-C3-C4", "value_degrees": 113.5}
{"angle": "C3-C4-C5", "value_degrees": 133.6}
{"angle": "C3-C4-O8", "value_degrees": 116.3}
{"angle": "C5-C4-O8", "value_degrees": 110.1}
{"angle": "C4-C5-C6", "value_degrees": 106.4}
{"angle": "C5-C6-C7", "value_degrees": 105.9}
{"angle": "C6-C7-O8", "value_degrees": 110.6}
{"angle": "C7-O8-C4", "value_degrees": 106.9}
{"angle": "C2-O9-C10", "value_degrees": 116.3}
{"angle": "O9-C10-C11", "value_degrees": 111.6}
{"angle": "C10-C11-F12", "value_degrees": 109.9}

N=C(Cc1ccco1)OCCc1ccccc1:

{"bond": "N1=C2", "length_angstrom": 1.266}
{"bond": "C2-C3", "length_angstrom": 1.513}
{"bond": "C3-C4", "length_angstrom": 1.481}
{"bond": "C4:C5", "length_angstrom": 1.357}
{"bond": "C5:C6", "length_angstrom": 1.433}
{"bond": "C6:C7", "length_angstrom": 1.354}
{"bond": "C7:O8", "length_angstrom": 1.360}
{"bond": "C2-O9", "length_angstrom": 1.344}
{"bond": "O9-C10", "length_angstrom": 1.431}
{"bond": "C10-C11", "length_angstrom": 1.516}
{"bond": "C11-C12", "length_angstrom": 1.504}
{"bond": "C12:C13", "length_angstrom": 1.395}
{"bond": "C13:C14", "length_angstrom": 1.390}
{"bond": "C14:C15", "length_angstrom": 1.391}
{"bond": "C15:C16", "length_angstrom": 1.390}
{"bond": "C16:C17", "length_angstrom": 1.391}
{"bond": "O8:C4", "length_angstrom": 1.364}
{"bond": "C17:C12", "length_angstrom": 1.393}

{"angle": "N1-C2-C3", "value_degrees": 128.7}
{"angle": "N1-C2-O9", "value_degrees": 121.8}
{"angle": "C3-C2-O9", "value_degrees": 109.4}
{"angle": "C2-C3-C4", "value_degrees": 113.7}
{"angle": "C3-C4-C5", "value_degrees": 133.6}
{"angle": "C3-C4-O8", "value_degrees": 116.4}
{"angle": "C5-C4-O8", "value_degrees": 110.0}
{"angle": "C4-C5-C6", "value_degrees": 106.5}
{"angle": "C5-C6-C7", "value_degrees": 105.9}
{"angle": "C6-C7-O8", "value_degrees": 110.7}
{"angle": "C7-O8-C4", "value_degrees": 107.0}
{"angle": "C2-O9-C10", "value_degrees": 115.7}
{"angle": "O9-C10-C11", "value_degrees": 107.0}
{"angle": "C10-C11-C12", "value_degrees": 112.5}

N=C(Cc1cccs1)OCCF:

{"bond": "N1=C2", "length_angstrom": 1.267}
{"bond": "C2-C3", "length_angstrom": 1.512}
{"bond": "C3-C4", "length_angstrom": 1.492}
{"bond": "C4:C5", "length_angstrom": 1.368}
{"bond": "C5:C6", "length_angstrom": 1.422}
{"bond": "C6:C7", "length_angstrom": 1.365}
{"bond": "C7:S8", "length_angstrom": 1.711}
{"bond": "C2-O9", "length_angstrom": 1.347}
{"bond": "O9-C10", "length_angstrom": 1.428}
{"bond": "C10-C11", "length_angstrom": 1.503}
{"bond": "C11-F12", "length_angstrom": 1.387}
{"bond": "S8:C4", "length_angstrom": 1.720}

{"angle": "N1-C2-C3", "value_degrees": 128.8}
{"angle": "N1-C2-O9", "value_degrees": 122.1}
{"angle": "C3-C2-O9", "value_degrees": 109.2}
{"angle": "C2-C3-C4", "value_degrees": 114.0}
{"angle": "C3-C4-C5", "value_degrees": 127.9}
{"angle": "C3-C4-S8", "value_degrees": 121.4}
{"angle": "C5-C4-S8", "value_degrees": 110.7}
{"angle": "C4-C5-C6", "value_degrees": 113.1}
{"angle": "C5-C6-C7", "value_degrees": 112.3}
{"angle": "C6-C7-S8", "value_degrees": 111.5}
{"angle": "C7-S8-C4", "value_degrees": 92.4}
{"angle": "C2-O9-C10", "value_degrees": 116.3}
{"angle": "O9-C10-C11", "value_degrees": 112.1}
{"angle": "C10-C11-F12", "value_degrees": 110.0}